Conformers, computed (gas phase, atoms numbered as in the SMILES, hydrogens last, ±0.004 eV):

C[C@@H](c1nccc2ccccc12)[C@@H]1C[C@@H]2CCC[C@@]2(F)CN1CN

conformer: shape | relative energy (eV)
1: C1-C2-C3-N4 19°; C1-C2-C13-C14 79°; C21-N22-C23-N24 68°; N22-C23-N24-H49 67°; C2 on C13 equatorial; C16 on C15 equatorial; C18 on C19 equatorial; F20 on C19 axial; C23 on N22 equatorial | 0.000
2: C1-C2-C3-N4 87°; C1-C2-C13-C14 177°; C21-N22-C23-N24 54°; N22-C23-N24-H49 45°; C2 on C13 equatorial; C16 on C15 equatorial; C18 on C19 equatorial; F20 on C19 axial; C23 on N22 axial | 0.008
3: C1-C2-C3-N4 60°; C1-C2-C13-C14 -167°; C21-N22-C23-N24 141°; N22-C23-N24-H49 -59°; C2 on C13 equatorial; C16 on C15 equatorial; C18 on C19 equatorial; F20 on C19 axial; C23 on N22 axial | 0.037
4: C1-C2-C3-N4 56°; C1-C2-C13-C14 -165°; C21-N22-C23-N24 140°; N22-C23-N24-H49 -175°; C2 on C13 equatorial; C16 on C15 equatorial; C18 on C19 equatorial; F20 on C19 axial; C23 on N22 axial | 0.038
5: C1-C2-C3-N4 54°; C1-C2-C13-C14 -50°; C21-N22-C23-N24 -75°; N22-C23-N24-H49 65°; C2 on C13 equatorial; C16 on C15 equatorial; C18 on C19 equatorial; F20 on C19 axial; C23 on N22 equatorial | 0.116

C[C@@H](c1nccc2ccccc12)[C@@H]1C[C@@H]2CCC[C@]2(F)CN1CN

1: C1-C2-C3-N4 37°; C1-C2-C13-C14 -60°; C21-N22-C23-N24 78°; N22-C23-N24-H49 -54° | 0.000
2: C1-C2-C3-N4 40°; C1-C2-C13-C14 -58°; C21-N22-C23-N24 -60°; N22-C23-N24-H49 77° | 0.021
3: C1-C2-C3-N4 77°; C1-C2-C13-C14 -178°; C21-N22-C23-N24 -158°; N22-C23-N24-H49 49° | 0.025
4: C1-C2-C3-N4 25°; C1-C2-C13-C14 68°; C21-N22-C23-N24 -74°; N22-C23-N24-H49 -66° | 0.058
5: C1-C2-C3-N4 79°; C1-C2-C13-C14 -173°; C21-N22-C23-N24 -154°; N22-C23-N24-H49 47°; C2 on C13 axial; C16 on C15 axial; C18 on C19 equatorial; F20 on C19 axial; C23 on N22 axial | 0.081